Calculated proton affinities (gas phase, 298.15 K, ±0.4 kcal/mol):

**C=CC(C)CN**

ion formed: atom; proton affinity (kcal/mol)
- C=CC(C)C[NH3+]: N; 222.6

**N=CCCC(=O)O**

- [NH2+]=CCCC(=O)O: N; 223.2

**CS(=O)(=O)OCCF**

- CS(=O)(=[OH+])OCCF: O; 193.1
- CS(=O)(=O)[OH+]CCF: O; 175.1

**CN(C)C1=CC1S(C)=O**

- CN(C)C1=CC1S(C)=[OH+]: O; 223.1
- C[NH+](C)C1=CC1S(C)=O: N; 216.1